Bond dissociation enthalpies, computed (isolated molecules, 298.15 K, machine-learned potential, ±2 kJ/mol)

**CS(=O)(=O)N1CCC(C(N)=O)C1**

bond: radicals formed; bond dissociation enthalpy (kJ/mol)
- N-H: CS(=O)(=O)N1CCC(C([NH])=O)C1 + [H]; 472
- C-H: [CH2]S(=O)(=O)N1CCC(C(N)=O)C1 + [H]; 435
- C-H: CS(=O)(=O)N1C[CH]C(C(N)=O)C1 + [H]; 420
- C-N: CS(=O)(=O)N1CCC([C]=O)C1 + [NH2]; 419
- C-H: CS(=O)(=O)N1CC[C](C(N)=O)C1 + [H]; 392
- C-H: CS(=O)(=O)N1[CH]CC(C(N)=O)C1 + [H]; 390
- C-H: CS(=O)(=O)N1[CH]C(C(N)=O)CC1 + [H]; 387
- C-C: CS(=O)(=O)N1C[CH]CC1 + N[C]=O; 363
- C-S: [CH3] + NC(=O)C1CCN([S](=O)=O)C1; 313
- N-S: C[S](=O)=O + NC(=O)C1CC[N]C1; 296

**CS(=O)(=O)N1CCC(C2CC2)C1**

- C-H: CS(=O)(=O)N1CCC(C2[CH]C2)C1 + [H]; 456
- C-H: CS(=O)(=O)N1CCC([C]2CC2)C1 + [H]; 443
- C-H: [CH2]S(=O)(=O)N1CCC(C2CC2)C1 + [H]; 431
- C-H: CS(=O)(=O)N1C[CH]C(C2CC2)C1 + [H]; 412
- C-C: CS(=O)(=O)N1C[CH]CC1 + [CH]1CC1; 407
- C-H: CS(=O)(=O)N1CC[C](C2CC2)C1 + [H]; 397
- C-H: CS(=O)(=O)N1[CH]C(C2CC2)CC1 + [H]; 389
- C-H: CS(=O)(=O)N1[CH]CC(C2CC2)C1 + [H]; 388
- C-S: [CH3] + O=[S](=O)N1CCC(C2CC2)C1; 305
- N-S: C[S](=O)=O + C1CC(C2CC2)C[N]1; 292

**CS(=O)(=O)N1CCC(CO)C1**

- O-H: CS(=O)(=O)N1CCC(C[O])C1 + [H]; 440
- C-H: [CH2]S(=O)(=O)N1CCC(CO)C1 + [H]; 432
- C-H: CS(=O)(=O)N1C[CH]C(CO)C1 + [H]; 413
- C-H: CS(=O)(=O)N1CC[C](CO)C1 + [H]; 404
- C-H: CS(=O)(=O)N1CCC([CH]O)C1 + [H]; 397
- C-O: [CH2]C1CCN(S(C)(=O)=O)C1 + [OH]; 395
- C-H: CS(=O)(=O)N1[CH]CC(CO)C1 + [H]; 388
- C-H: CS(=O)(=O)N1[CH]C(CO)CC1 + [H]; 387
- C-C: CS(=O)(=O)N1C[CH]CC1 + [CH2]O; 356
- C-S: [CH3] + O=[S](=O)N1CCC(CO)C1; 306
- N-S: C[S](=O)=O + OCC1CC[N]C1; 292